## Reaction thermochemistry, calculated (isolated molecules, 298.15 K, ±0.7 kcal/mol)

reaction,reaction enthalpy (kcal/mol)
CC(C)(C)c1cncc(N)c1 + O[N+](=O)[O-] -> CC(C)(C)c1cncc(N)c1[N+](=O)[O-] + O,-23.7
CC(C)(C)c1cncc(N)c1 + ClCl -> CC(C)(CCl)c1cncc(N)c1 + Cl,-28.5
C=CC=CCC=C + [H][H] -> C=CCCCC=C,-24.5
C=CC=CCC=C + C=CC=C -> C=CCC1CC=CCC1C=C,-35.0
C=CCCC(C)OC + BrBr -> COC(C)CCC(Br)CBr,-30.0
C=CCCC(C)OC + O -> COC(C)CCCCO,-8.3
N#CC1CC(CN)C(=O)O1 + C -> C#N + CC1CC(CN)C(=O)O1,1.6
N#CC1CC(CN)C(=O)O1 + C -> CC1CC(C#N)OC1=O + CN,6.4
C#CC1CCCCC1C(C)(C)C + C -> C#CC1CCCCC1C(C)C + CC,2.5
C#CC1CCCCC1C(C)(C)C + ClCl -> C#CC1CCCCC1(Cl)C(C)(C)C + Cl,-28.9
CSCOc1ccccc1 + OO -> CS(=O)COc1ccccc1 + O,-49.5
CSCOc1ccccc1 + ClCl -> CSCOc1cccc(Cl)c1 + Cl,-29.5
OCc1cnc(S)nc1 + C -> CO + Cc1cnc(S)nc1,3.9
OCc1cnc(S)nc1 + ClCl -> OCc1cnc(S)nc1Cl + Cl,-31.4
C(=CC1CC1c1ccccc1)c1ccncc1 + ClCl -> ClC1(C=Cc2ccncc2)CC1c1ccccc1 + Cl,-26.6
C(=CC1CC1c1ccccc1)c1ccncc1 + O -> OC(Cc1ccncc1)C1CC1c1ccccc1,-8.9